Bond strengths, calculated (isolated molecules, 298.15 K, ±0.6 kcal/mol)

C#CCC(=O)C=CC(O)c1ccc(C)cc1

{"bond": "C-H", "radicals_formed": "[C]#CCC(=O)C=CC(O)c1ccc(C)cc1 + [H]", "bond_dissociation_enthalpy_kcal_per_mol": 133.5}
{"bond": "C-C", "radicals_formed": "[C]#C + [CH2]C(=O)C=CC(O)c1ccc(C)cc1", "bond_dissociation_enthalpy_kcal_per_mol": 118.5}
{"bond": "C-H", "radicals_formed": "C#CCC(=O)C=CC(O)c1[c]cc(C)cc1 + [H]", "bond_dissociation_enthalpy_kcal_per_mol": 112.7}
{"bond": "C-H", "radicals_formed": "C#CCC(=O)C=CC(O)c1c[c]c(C)cc1 + [H]", "bond_dissociation_enthalpy_kcal_per_mol": 112.6}
{"bond": "C-H", "radicals_formed": "C#CCC(=O)C=[C]C(O)c1ccc(C)cc1 + [H]", "bond_dissociation_enthalpy_kcal_per_mol": 108.3}
{"bond": "C-H", "radicals_formed": "C#CCC(=O)[C]=CC(O)c1ccc(C)cc1 + [H]", "bond_dissociation_enthalpy_kcal_per_mol": 108.1}
{"bond": "O-H", "radicals_formed": "C#CCC(=O)C=CC([O])c1ccc(C)cc1 + [H]", "bond_dissociation_enthalpy_kcal_per_mol": 106.9}
{"bond": "C-C", "radicals_formed": "C#CCC(=O)C=CC(O)c1cc[c]cc1 + [CH3]", "bond_dissociation_enthalpy_kcal_per_mol": 103.6}
{"bond": "C-C", "radicals_formed": "C#CC[C]=O + [CH]=CC(O)c1ccc(C)cc1", "bond_dissociation_enthalpy_kcal_per_mol": 98.3}
{"bond": "C-H", "radicals_formed": "C#CCC(=O)C=CC(O)c1ccc([CH2])cc1 + [H]", "bond_dissociation_enthalpy_kcal_per_mol": 89.5}
{"bond": "C-C", "radicals_formed": "[CH]=CC(=O)CC#C + Cc1ccc([CH]O)cc1", "bond_dissociation_enthalpy_kcal_per_mol": 87.0}
{"bond": "C-H", "radicals_formed": "C#C[CH]C(=O)C=CC(O)c1ccc(C)cc1 + [H]", "bond_dissociation_enthalpy_kcal_per_mol": 83.7}
{"bond": "C-O", "radicals_formed": "C#CCC(=O)C=C[CH]c1ccc(C)cc1 + [OH]", "bond_dissociation_enthalpy_kcal_per_mol": 73.1}
{"bond": "C-C", "radicals_formed": "C#CCC(=O)C=C[CH]O + Cc1cc[c]cc1", "bond_dissociation_enthalpy_kcal_per_mol": 71.4}
{"bond": "C-C", "radicals_formed": "C#C[CH2] + Cc1ccc(C(O)C=C[C]=O)cc1", "bond_dissociation_enthalpy_kcal_per_mol": 71.1}
{"bond": "C-H", "radicals_formed": "C#CCC(=O)C=C[C](O)c1ccc(C)cc1 + [H]", "bond_dissociation_enthalpy_kcal_per_mol": 62.3}

CN(C)c1nc(CS)nn1C#CNO

{"bond": "C-N", "radicals_formed": "C[N]C + ONC#Cn1[c]nc(CS)n1", "bond_dissociation_enthalpy_kcal_per_mol": 107.3}
{"bond": "C-C", "radicals_formed": "CN(C)c1n[c]nn1C#CNO + [CH2]S", "bond_dissociation_enthalpy_kcal_per_mol": 104.0}
{"bond": "C-H", "radicals_formed": "[CH2]N(C)c1nc(CS)nn1C#CNO + [H]", "bond_dissociation_enthalpy_kcal_per_mol": 95.0}
{"bond": "C-N", "radicals_formed": "[C]#Cn1nc(CS)nc1N(C)C + [NH]O", "bond_dissociation_enthalpy_kcal_per_mol": 89.5}
{"bond": "S-H", "radicals_formed": "CN(C)c1nc(C[S])nn1C#CNO + [H]", "bond_dissociation_enthalpy_kcal_per_mol": 87.9}
{"bond": "C-H", "radicals_formed": "CN(C)c1nc([CH]S)nn1C#CNO + [H]", "bond_dissociation_enthalpy_kcal_per_mol": 83.7}
{"bond": "C-N", "radicals_formed": "CN(C)C1=NC(CS)=N[N]1 + [C]#CNO", "bond_dissociation_enthalpy_kcal_per_mol": 82.2}
{"bond": "O-H", "radicals_formed": "CN(C)c1nc(CS)nn1C#CN[O] + [H]", "bond_dissociation_enthalpy_kcal_per_mol": 78.1}
{"bond": "N-H", "radicals_formed": "CN(C)c1nc(CS)nn1C#C[N]O + [H]", "bond_dissociation_enthalpy_kcal_per_mol": 74.9}
{"bond": "C-N", "radicals_formed": "[CH3] + C[N]c1nc(CS)nn1C#CNO", "bond_dissociation_enthalpy_kcal_per_mol": 72.1}
{"bond": "C-S", "radicals_formed": "[CH2]c1nc(N(C)C)n(C#CNO)n1 + [SH]", "bond_dissociation_enthalpy_kcal_per_mol": 64.4}
{"bond": "N-O", "radicals_formed": "CN(C)c1nc(CS)nn1C#C[NH] + [OH]", "bond_dissociation_enthalpy_kcal_per_mol": 39.4}

CNC(=O)c1cccc(C(C)(C)C)c1

{"bond": "C-H", "radicals_formed": "CNC(=O)c1c[c]cc(C(C)(C)C)c1 + [H]", "bond_dissociation_enthalpy_kcal_per_mol": 112.5}
{"bond": "C-H", "radicals_formed": "CNC(=O)c1cc[c]c(C(C)(C)C)c1 + [H]", "bond_dissociation_enthalpy_kcal_per_mol": 111.5}
{"bond": "C-H", "radicals_formed": "CNC(=O)c1[c]ccc(C(C)(C)C)c1 + [H]", "bond_dissociation_enthalpy_kcal_per_mol": 110.9}
{"bond": "C-H", "radicals_formed": "CNC(=O)c1[c]c(C(C)(C)C)ccc1 + [H]", "bond_dissociation_enthalpy_kcal_per_mol": 109.4}
{"bond": "N-H", "radicals_formed": "C[N]C(=O)c1cccc(C(C)(C)C)c1 + [H]", "bond_dissociation_enthalpy_kcal_per_mol": 105.8}
{"bond": "C-H", "radicals_formed": "[CH2]C(C)(C)c1cccc(C(=O)NC)c1 + [H]", "bond_dissociation_enthalpy_kcal_per_mol": 102.3}
{"bond": "C-C", "radicals_formed": "CN[C]=O + CC(C)(C)c1c[c]ccc1", "bond_dissociation_enthalpy_kcal_per_mol": 101.2}
{"bond": "C-C", "radicals_formed": "CNC(=O)c1c[c]ccc1 + C[C](C)C", "bond_dissociation_enthalpy_kcal_per_mol": 98.8}
{"bond": "C-N", "radicals_formed": "C[NH] + CC(C)(C)c1cccc([C]=O)c1", "bond_dissociation_enthalpy_kcal_per_mol": 96.0}
{"bond": "C-H", "radicals_formed": "[CH2]NC(=O)c1cccc(C(C)(C)C)c1 + [H]", "bond_dissociation_enthalpy_kcal_per_mol": 93.2}
{"bond": "C-N", "radicals_formed": "[CH3] + CC(C)(C)c1cccc(C([NH])=O)c1", "bond_dissociation_enthalpy_kcal_per_mol": 93.1}
{"bond": "C-C", "radicals_formed": "CNC(=O)c1cccc([C](C)C)c1 + [CH3]", "bond_dissociation_enthalpy_kcal_per_mol": 80.5}